# Computed deprotonation enthalpies (isolated molecules, 298.15 K, from a machine-learned potential, ±0.02 eV)

## CC(C)(C)C#CCC(=O)O

| ion formed | atom | deprotonation enthalpy (eV) |
| --- | --- | --- |
| CC(C)(C)C#CCC(=O)[O-] | O | 14.794 |
| CC(C)(C)C#C[CH-]C(=O)O | C | 15.238 |

## CC(C)(C)C#CCO

| ion formed | atom | deprotonation enthalpy (eV) |
| --- | --- | --- |
| CC(C)(C)C#CC[O-] | O | 16.171 |

## CC(C)(C)C#CCS(C)(=O)=O

| ion formed | atom | deprotonation enthalpy (eV) |
| --- | --- | --- |
| CC(C)(C)C#C[CH-]S(C)(=O)=O | C | 15.282 |
| [CH2-]S(=O)(=O)CC#CC(C)(C)C | C | 15.779 |